Calculated reaction enthalpies from bond strengths (isolated molecules, 298.15 K, bond dissociation enthalpies in kJ/mol, ±3 kJ/mol)

COc1ccc(C2C(=O)NC(=O)C2C(F)F)cc1 + Cl (hydrogen chloride) -> COc1ccc(C2C(=O)NC(=O)C2(Cl)C(F)F)cc1 + [H][H] (hydrogen): ΔH 85.2 kJ/mol
  broken: C-H in COc1ccc(C2C(=O)NC(=O)C2C(F)F)cc1 401.5, Cl-H in Cl (hydrogen chloride) 431.1
  formed: C-Cl in COc1ccc(C2C(=O)NC(=O)C2(Cl)C(F)F)cc1 312.0, H-H in [H][H] (hydrogen) 435.4